Conformers (calculated, isolated molecules, atoms numbered as in the SMILES, hydrogens last, from a machine-learned potential, ±0.1 kcal/mol)

O=C(O)[C@]1(C(F)F)CCCN1

conformer	shape	ΔE (kcal/mol)
1	O1-C2-O3-H12 -179°; O1-C2-C4-C5 52°; C2-C4-C5-F6 66°; hydrogen bond O3-H···N11 1.87 Å	0.00
2	O1-C2-O3-H12 -177°; O1-C2-C4-C5 56°; C2-C4-C5-F6 71°; hydrogen bond O3-H···N11 1.88 Å	0.69
3	O1-C2-O3-H12 2°; O1-C2-C4-C5 -113°; C2-C4-C5-F6 -67°	3.58
4	O1-C2-O3-H12 176°; O1-C2-C4-C5 66°; C2-C4-C5-F6 -61°; hydrogen bond O3-H···N11 1.87 Å	4.50
5	O1-C2-O3-H12 -2°; O1-C2-C4-C5 89°; C2-C4-C5-F6 -58°	4.58

O=C(O)[C@]1(/C=C/[C@H]2CSc3cnccc32)COCc2cscc21

conformer	shape	ΔE (kcal/mol)
1	O1-C2-O3-H24 178°; O1-C2-C4-C5 -22°; C2-C4-C5-C6 149°; C5-C6-C7-C8 125°; hydrogen bond O3-H···O17 1.83 Å	0.00
2	O1-C2-O3-H24 178°; O1-C2-C4-C5 -23°; C2-C4-C5-C6 142°; C5-C6-C7-C8 -120°; hydrogen bond O3-H···O17 1.83 Å	0.19
3	O1-C2-O3-H24 -179°; O1-C2-C4-C5 -25°; C2-C4-C5-C6 -43°; C5-C6-C7-C8 120°; hydrogen bond O3-H···O17 1.80 Å	0.73
4	O1-C2-O3-H24 0°; O1-C2-C4-C5 -51°; C2-C4-C5-C6 -129°; C5-C6-C7-C8 121°	0.75
5	O1-C2-O3-H24 -2°; O1-C2-C4-C5 -92°; C2-C4-C5-C6 -2°; C5-C6-C7-C8 118°	0.94

O=C(O)[C@]1(/C=C/[C@@H]2CSc3cnccc32)COCc2cscc21

conformer	shape	ΔE (kcal/mol)
1	O1-C2-O3-H24 178°; O1-C2-C4-C5 -23°; C2-C4-C5-C6 140°; C5-C6-C7-C8 -131°; hydrogen bond O3-H···O17 1.83 Å	0.00
2	O1-C2-O3-H24 1°; O1-C2-C4-C5 130°; C2-C4-C5-C6 -130°; C5-C6-C7-C8 -133°	0.61
3	O1-C2-O3-H24 1°; O1-C2-C4-C5 129°; C2-C4-C5-C6 -122°; C5-C6-C7-C8 -121°	0.62
4	O1-C2-O3-H24 0°; O1-C2-C4-C5 -48°; C2-C4-C5-C6 -131°; C5-C6-C7-C8 -126°	0.84
5	O1-C2-O3-H24 -2°; O1-C2-C4-C5 -96°; C2-C4-C5-C6 10°; C5-C6-C7-C8 -119°	1.11